**Calculated conformers (gas phase, atoms numbered as in the SMILES, hydrogens last, from a machine-learned potential, ±0.1 kcal/mol)**

**CO[C@@H]1C[C@@](C=O)(NN)[C@H]1O**

conformer: shape | relative energy (kcal/mol)
1: C1-O2-C3-C4 177°; C4-C5-C6-O7 -75°; C4-C5-N8-N9 168°; C5-N8-N9-H20 153°; C5-C10-O11-H23 -88° | 0.00
2: C1-O2-C3-C4 180°; C4-C5-C6-O7 137°; C4-C5-N8-N9 -56°; C5-N8-N9-H20 159°; C5-C10-O11-H23 -3° | 0.07
3: C1-O2-C3-C4 -73°; C4-C5-C6-O7 -76°; C4-C5-N8-N9 174°; C5-N8-N9-H20 -80°; C5-C10-O11-H23 -170°; hydrogen bond N9-H···O11 2.27 Å | 0.37
4: C1-O2-C3-C4 176°; C4-C5-C6-O7 -31°; C4-C5-N8-N9 56°; C5-N8-N9-H20 -75°; C5-C10-O11-H23 54° | 2.66
5: C1-O2-C3-C4 -73°; C4-C5-C6-O7 -39°; C4-C5-N8-N9 -59°; C5-N8-N9-H20 88°; C5-C10-O11-H23 -173° | 3.10

**CO[C@@H]1C[C@](C=O)(NN)[C@H]1O**

1: C1-O2-C3-C4 177°; C4-C5-C6-O7 60°; C4-C5-N8-N9 60°; C5-N8-N9-H20 -84°; C5-C10-O11-H23 54°; hydrogen bond O11-H···O7 2.17 Å | 0.00
2: C1-O2-C3-C4 176°; C4-C5-C6-O7 82°; C4-C5-N8-N9 -172°; C5-N8-N9-H20 -34°; C5-C10-O11-H23 51°; hydrogen bond O11-H···O7 2.07 Å | 0.58
3: C1-O2-C3-C4 175°; C4-C5-C6-O7 81°; C4-C5-N8-N9 -179°; C5-N8-N9-H20 59°; C5-C10-O11-H23 50°; hydrogen bond O11-H···O7 2.06 Å | 1.20
4: C1-O2-C3-C4 177°; C4-C5-C6-O7 76°; C4-C5-N8-N9 69°; C5-N8-N9-H20 -141°; C5-C10-O11-H23 53°; hydrogen bond O11-H···O7 2.07 Å | 1.34
5: C1-O2-C3-C4 -82°; C4-C5-C6-O7 83°; C4-C5-N8-N9 -169°; C5-N8-N9-H20 -154°; C5-C10-O11-H23 -26°; hydrogen bond O11-H···O7 1.87 Å | 2.14

**CO[C@@H]1C[C@@H](CC(=O)c2cnc(F)cc2CCO)[C@@H](CC2CC2)C1**

1: C1-O2-C3-C4 -67°; C4-C5-C6-C7 -67°; C5-C6-C7-O8 -79°; C6-C7-C9-C10 34°; C14-C15-C16-C17 -110° | 0.00
2: C1-O2-C3-C4 -175°; C4-C5-C6-C7 176°; C5-C6-C7-O8 -116°; C6-C7-C9-C10 34°; C14-C15-C16-C17 88° | 0.30
3: C1-O2-C3-C4 -166°; C4-C5-C6-C7 -172°; C5-C6-C7-O8 -116°; C6-C7-C9-C10 10°; C14-C15-C16-C17 -105° | 0.87
4: C1-O2-C3-C4 -175°; C4-C5-C6-C7 -176°; C5-C6-C7-O8 1°; C6-C7-C9-C10 5°; C14-C15-C16-C17 97° | 1.50
5: C1-O2-C3-C4 -167°; C4-C5-C6-C7 -62°; C5-C6-C7-O8 110°; C6-C7-C9-C10 -22°; C14-C15-C16-C17 6° | 2.20

**CO[C@@H]1C[C@H](CC(=O)c2cnc(F)cc2CCO)[C@@H](CC2CC2)C1**

1: C1-O2-C3-C4 -166°; C4-C5-C6-C7 164°; C5-C6-C7-O8 -42°; C6-C7-C9-C10 32°; C14-C15-C16-C17 82°; hydrogen bond O18-H···O8 1.91 Å | 0.00
2: C1-O2-C3-C4 -169°; C4-C5-C6-C7 175°; C5-C6-C7-O8 -14°; C6-C7-C9-C10 28°; C14-C15-C16-C17 83°; hydrogen bond O18-H···O8 1.90 Å | 0.86
3: C1-O2-C3-C4 -73°; C4-C5-C6-C7 165°; C5-C6-C7-O8 -41°; C6-C7-C9-C10 30°; C14-C15-C16-C17 89° | 1.76
4: C1-O2-C3-C4 -71°; C4-C5-C6-C7 68°; C5-C6-C7-O8 85°; C6-C7-C9-C10 -23°; C14-C15-C16-C17 96°; hydrogen bond O18-H···O8 2.17 Å | 1.80
5: C1-O2-C3-C4 -174°; C4-C5-C6-C7 71°; C5-C6-C7-O8 1°; C6-C7-C9-C10 7°; C14-C15-C16-C17 98° | 1.95

**CO[C@H]1C[C@@H](CC(=O)c2cnc(F)cc2CCO)[C@@H](CC2CC2)C1**

1: C1-O2-C3-C4 169°; C4-C5-C6-C7 -66°; C5-C6-C7-O8 -76°; C6-C7-C9-C10 32°; C14-C15-C16-C17 -111° | 0.00
2: C1-O2-C3-C4 71°; C4-C5-C6-C7 -173°; C5-C6-C7-O8 14°; C6-C7-C9-C10 -17°; C14-C15-C16-C17 108° | 0.35
3: C1-O2-C3-C4 78°; C4-C5-C6-C7 -75°; C5-C6-C7-O8 -3°; C6-C7-C9-C10 3°; C14-C15-C16-C17 -6° | 1.45
4: C1-O2-C3-C4 173°; C4-C5-C6-C7 -59°; C5-C6-C7-O8 113°; C6-C7-C9-C10 -25°; C14-C15-C16-C17 108° | 1.75
5: C1-O2-C3-C4 70°; C4-C5-C6-C7 -170°; C5-C6-C7-O8 3°; C6-C7-C9-C10 3°; C14-C15-C16-C17 98° | 2.34

**CO[C@@H]1C[C@@H](C[C@@H]2C[C@@H](C(N)=O)C[C@@H]2C#N)[C@H](C)[C@H]2CCN[C@@H]21**

1: C1-O2-C3-C4 -76°; C4-C5-C6-C7 -141°; C5-C6-C7-C8 -152°; C8-C9-C10-N11 -107°; C9-C10-N11-H37 179°; O2 on C3 axial; C6 on C5 equatorial; C18 on C17 equatorial; C20 on C19 equatorial; N22 on C23 equatorial | 0.00
2: C1-O2-C3-C4 -151°; C4-C5-C6-C7 82°; C5-C6-C7-C8 -65°; C8-C9-C10-N11 -106°; C9-C10-N11-H37 179°; O2 on C3 axial; C6 on C5 equatorial; C18 on C17 equatorial; C20 on C19 equatorial; N22 on C23 equatorial | 1.14
3: C1-O2-C3-C4 -134°; C4-C5-C6-C7 -60°; C5-C6-C7-C8 -58°; C8-C9-C10-N11 27°; C9-C10-N11-H37 -21°; O2 on C3 axial; C6 on C5 equatorial; C18 on C17 equatorial; C20 on C19 equatorial; N22 on C23 equatorial | 2.25
4: C1-O2-C3-C4 -84°; C4-C5-C6-C7 -54°; C5-C6-C7-C8 -151°; C8-C9-C10-N11 -89°; C9-C10-N11-H37 -5°; O2 on C3 axial; C6 on C5 equatorial; C18 on C17 equatorial; C20 on C19 equatorial; N22 on C23 equatorial | 2.68